Computed tautomers (isolated molecules, 298.15 K, machine-learned potential, ±0.02 eV):

tautomer A: tautomer B | ΔH (A to B) (eV) | ΔG (A to B) (eV)
C=C(O)Oc1ccc(C(F)(F)F)nc1: CC(=O)Oc1ccc(C(F)(F)F)nc1 | -1.074 | -1.090
C=C(O)Oc1ccc(C(N)=O)cn1: CC(=O)Oc1ccc(C(N)=O)cn1 | -0.917 | -0.970
CC(=O)Oc1ccc(C(=N)O)cn1: CC(=O)Oc1ccc(C(N)=O)cn1 | -0.516 | -0.525
C=C(O)Oc1ccc(C(=N)O)cn1: CC(=O)Oc1ccc(C(N)=O)cn1 | -1.404 | -1.467
C=C(O)Oc1ccc(C2CC2)cn1: CC(=O)Oc1ccc(C2CC2)cn1 | -0.925 | -0.966
C=C(O)Oc1ccc(C=O)nc1: CC(=O)Oc1ccc(C=O)nc1 | -1.086 | -1.112
C=C(O)Oc1ccc(CN)cn1: CC(=O)Oc1ccc(CN)cn1 | -0.917 | -0.966
C=C(O)Oc1ccc(CN)nc1: CC(=O)Oc1ccc(CN)nc1 | -1.071 | -1.087
C=C(O)OC1=CNC(=Cc2ccccc2)C=C1: CC(=O)Oc1ccc(Cc2ccccc2)nc1 | -1.872 | -1.893
CC(=O)OC1=CNC(=Cc2ccccc2)C=C1: CC(=O)Oc1ccc(Cc2ccccc2)nc1 | -0.829 | -0.827
C=C(O)Oc1ccc(Cc2ccccc2)nc1: CC(=O)Oc1ccc(Cc2ccccc2)nc1 | -1.070 | -1.086